Heats of reaction (calculated, gas phase, 298.15 K, ±0.8 kcal/mol)

| reaction | type | reaction enthalpy (kcal/mol) | ΔG (kcal/mol) |
| --- | --- | --- | --- |
| C=C(C)c1cccc(C=CCC(=O)O)c1 + ClCl → C=C(C)c1cc(C=CCC(=O)O)ccc1Cl + Cl | chlorination of the aromatic ring | -27.9 | -27.6 |
| C=C(C)c1cccc(C=CCC(=O)O)c1 + CO → C=C(C)c1cccc(C=CCC(=O)OC)c1 + O | esterification with methanol | -4.9 | -3.4 |
| C=C(C)c1cccc(C=CCC(=O)O)c1 + C → C=C(C)c1cccc(C=CCC)c1 + O=CO | exchange of groups with methane | 9.1 | 7.0 |
| C=C(C)c1cccc(C=CCC(=O)O)c1 + Br → C=C(C)c1cccc(CC(Br)CC(=O)O)c1 | addition of hydrogen bromide to the C=C bond | -15.7 | -4.1 |
| O=C1CC(Oc2ccccc2)CO1 + ClCl → O=C1CC(Oc2ccccc2Cl)CO1 + Cl | chlorination of the aromatic ring | -27.3 | -26.6 |
| O=C1CC(Oc2ccccc2)CO1 + O[N+](=O)[O-] → O=C1CC(Oc2cccc([N+](=O)[O-])c2)CO1 + O | nitration of the aromatic ring with nitric acid | -30.3 | -28.7 |
| O=C1CC(Oc2ccccc2)CO1 + ClCl → O=C1CC(Oc2ccc(Cl)cc2)CO1 + Cl | chlorination of the aromatic ring | -28.7 | -28.1 |
| O=C1CC(Oc2ccccc2)CO1 + ClCl → O=C1CC(Cl)(Oc2ccccc2)CO1 + Cl | chlorination of a saturated carbon | -29.6 | -28.6 |
| CC(C)C1CC1C=CB(O)O + C → C=CB(O)O + CC(C)C1CC1C | exchange of groups with methane | 8.3 | 6.1 |
| CC(C)C1CC1C=CB(O)O + Cl → CC(C)C1CC1CC(Cl)B(O)O | addition of hydrogen chloride to the C=C bond | -12.3 | -1.1 |
| CC(C)C1CC1C=CB(O)O + Br → CC(C)C1CC1C(Br)CB(O)O | addition of hydrogen bromide to the C=C bond | -16.6 | -5.3 |
| CC(C)C1CC1C=CB(O)O + C=CC=C → CC(C)C1CC1C1CC=CCC1B(O)O | Diels-Alder reaction with 1,3-butadiene | -34.8 | -19.3 |